Calculated electron affinities of radicals (gas phase, 298.15 K, ±0.5 kcal/mol)

radical: anion, electron affinity (kcal/mol)
- CC(=O)OCC=CCO[O]: CC(=O)OCC=CCO[O-], 33.9
- [CH2]C(=O)NCNCN(C)C: [CH2-]C(=O)NCNCN(C)C, 38.7
- CC(=O)NC[N]CN(C)C: CC(=O)NC[N-]CN(C)C, 39.3
- C#CCC=COC(C=C)C[O]: C#CCC=COC(C=C)C[O-], 51.2
- [CH2]C(=O)OCC=CCOO: [CH2-]C(=O)OCC=CCOO, 53.5
- CC(C)([CH]S(C)(=O)=O)C(F)(F)F: CC(C)([CH-]S(C)(=O)=O)C(F)(F)F, 55.8
- [CH2]S(=O)(=O)CC(C)(C)C(F)(F)F: [CH2-]S(=O)(=O)CC(C)(C)C(F)(F)F, 59.1
- CC(=O)[N]CNCN(C)C: CC(=O)[N-]CNCN(C)C, 62.5
- [C]#CC=CCF: [C-]#CC=CCF, 76.6
- [C]#CCC=COC(C=C)CO: [C-]#CCC=COC(C=C)CO, 77.2